Electron affinities of radicals, computed (isolated molecules, 298.15 K, ±2 kJ/mol):

| radical | anion | electron affinity (kJ/mol) |
| --- | --- | --- |
| [CH2]C(=O)NCOCOC | [CH2-]C(=O)NCOCOC | 168.9 |
| COCO[CH]S(C)(=O)=O | COCO[CH-]S(C)(=O)=O | 184.1 |
| [CH2]C(=O)OCOCOC | [CH2-]C(=O)OCOCOC | 191.9 |
| [CH2]S(=O)(=O)COCOC | [CH2-]S(=O)(=O)COCOC | 228.9 |
| COCOC[N]C(C)=O | COCOC[N-]C(C)=O | 287.4 |